**Reaction enthalpies from bond strengths (calculated, isolated molecules, 298.15 K, bond dissociation enthalpies in kJ/mol, machine-learned potential, ±2 kJ/mol)**

CN1CCN(O)CC1 + C (methane) -> CCN1CCN(O)CC1 + [H][H] (hydrogen); broken C-H in CN1CCN(O)CC1 389.3, C-H in C (methane) 438.0; formed C-C in CCN1CCN(O)CC1 342.5, H-H in [H][H] (hydrogen) 435.4; ΔH 827.3 - 777.9 = 49.4 kJ/mol